Calculated geometry and vibrations of FC(F)(F)[C@@H]1C[C@H]2CC[C@@H](S)C[C@@H]2C1, C10H15F3S (gas phase, Å, at the energy minimum)

29
FC(F)(F)[C@@H]1C[C@H]2CC[C@@H](S)C[C@@H]2C1
H -0.686 -1.338 3.270
C -0.573 -1.265 2.188
C 1.639 0.829 -0.261
H -2.638 -1.684 1.748
H -2.737 0.172 3.526
F 3.193 1.171 -2.746
H -2.753 -0.352 -0.367
F 2.196 -0.734 -2.624
C -0.325 0.511 -1.740
S -2.624 0.637 2.278
H 0.359 0.681 2.265
C -1.917 -0.891 1.558
H 2.663 0.462 -0.281
H 1.629 1.743 0.334
C -0.679 0.293 -0.275
C 0.646 -0.172 0.320
C 1.091 1.132 -1.681
H 1.049 2.206 -1.857
C -1.796 -0.683 0.043
F 1.469 0.777 -3.979
H -1.029 1.145 -2.274
H -1.562 -1.650 -0.412
H 1.497 -0.662 2.251
H 0.862 -1.161 -0.105
H -0.917 1.266 0.174
C 1.987 0.586 -2.757
H -0.290 -0.453 -2.253
C 0.558 -0.300 1.828
H -0.311 -2.266 1.828

Harmonic vibrations (cm^-1): 34, 64, 86, 103, 172, 185, 230, 251, 267, 300, 314, 352, 357, 444, 462, 497, 513, 534, 587, 607, 652, 662, 726, 784, 809, 848, 878, 893, 928, 942, 962, 966, 979, 1044, 1065, 1091, 1097, 1103, 1123, 1136, 1155, 1168, 1191, 1206, 1219, 1235, 1257, 1280, 1299, 1306, 1309, 1320, 1331, 1336, 1354, 1357, 1383, 1388, 1413, 1420, 1426, 1482, 1491, 1497, 1499, 1508, 2704, 2984, 3004, 3013, 3020, 3035, 3050, 3056, 3074, 3076, 3079, 3083, 3091, 3113, 3118
Zero-point energy: 150.6 kcal/mol
Entropy at 298.15 K (vibrations below 60 cm^-1 counted as 60): 473.6 J/(mol K)
Rotational constants (GHz): 1.520, 0.290, 0.276